# Reaction enthalpies from bond strengths, computed (isolated molecules, 298.15 K, bond dissociation enthalpies in kcal/mol, from a machine-learned potential, ±0.5 kcal/mol)

CC(F)CCF + chloromethane (CCl) -> methane (C) + CC(F)C(Cl)CF: ΔH -3.6 kcal/mol
  broken: H-C in CC(F)CCF 102.2, C-Cl in chloromethane (CCl) 83.6
  formed: H-C in methane (C) 104.7, C-Cl in CC(F)C(Cl)CF 84.7